## Electron affinities of radicals, calculated (gas phase, 298.15 K, from a machine-learned potential, ±2 kJ/mol)

radical,anion,electron affinity (kJ/mol)
[NH]CCOC(=O)C(N)O,[NH-]CCOC(=O)C(N)O,116.9
NCCOC(=O)[C](N)O,NCCOC(=O)[C-](N)O,96.5
[NH]C(O)C(=O)OCCN,[NH-]C(O)C(=O)OCCN,184.3
NCCOC(=O)C(N)[O],NCCOC(=O)C(N)[O-],284.1
NCOC(=O)[C](N)Br,NCOC(=O)[C-](N)Br,140.7
NCOC(=O)[C](N)C(N)=O,NCOC(=O)[C-](N)C(N)=O,181.1
[NH]C(C(N)=O)C(=O)OCN,[NH-]C(C(N)=O)C(=O)OCN,195.7
[NH]C(=O)C(N)C(=O)OCN,[NH-]C(=O)C(N)C(=O)OCN,341.3